Effects of one substituent, calculated (gas phase, 298.15 K, machine-learned potential, ±0.5 kcal/mol)

**Addition of hydrogen cyanide to the carbonyl group with C#N**

substituent: molecule, product, reaction enthalpy (kcal/mol)
formyl: CC(C)(C)C(CC=O)CC=O, CC(C)(C)C(CC=O)CC(O)C#N, -15.9
carboxy: CC(C)(C)C(CC=O)CC(=O)O, CC(C)(C)C(CC(=O)O)CC(O)C#N, -15.2
propynyl: CC#CCC(CC=O)C(C)(C)C, CC#CCC(CC(O)C#N)C(C)(C)C, -12.9
chloromethyl: CC(C)(C)C(CC=O)CCCl, CC(C)(C)C(CCCl)CC(O)C#N, -12.9
H: CC(CC=O)C(C)(C)C, CC(CC(O)C#N)C(C)(C)C, -12.5
allyl: C=CCCC(CC=O)C(C)(C)C, C=CCCC(CC(O)C#N)C(C)(C)C, -12.1

**Bond dissociation enthalpy**

substituent: molecule, product, bond dissociation enthalpy (kcal/mol)
phenyl: O=C(OCC1CC1)C(O)c1ccccc1, O=C(OCC1CC1)[C](O)c1ccccc1 + [H], 76.8
ethynyl: C#CC(O)C(=O)OCC1CC1, C#C[C](O)C(=O)OCC1CC1 + [H], 78.4
mercapto: O=C(OCC1CC1)C(O)S, O=C(OCC1CC1)[C](O)S + [H], 81.7
methyl: CC(O)C(=O)OCC1CC1, C[C](O)C(=O)OCC1CC1 + [H], 82.3
dimethylamino: CN(C)C(O)C(=O)OCC1CC1, CN(C)[C](O)C(=O)OCC1CC1 + [H], 82.5
methylthio: CSC(O)C(=O)OCC1CC1, CS[C](O)C(=O)OCC1CC1 + [H], 82.7
H: O=C(CO)OCC1CC1, O=C([CH]O)OCC1CC1 + [H], 84.8
hydroxymethyl: O=C(OCC1CC1)C(O)CO, O=C(OCC1CC1)[C](O)CO + [H], 86.5
chloro: O=C(OCC1CC1)C(O)Cl, O=C(OCC1CC1)[C](O)Cl + [H], 87.5
trifluoromethyl: O=C(OCC1CC1)C(O)C(F)(F)F, O=C(OCC1CC1)[C](O)C(F)(F)F + [H], 90.7
nitro: O=C(OCC1CC1)C(O)[N+](=O)[O-], O=C(OCC1CC1)[C](O)[N+](=O)[O-] + [H], 91.3
fluoro: O=C(OCC1CC1)C(O)F, O=C(OCC1CC1)[C](O)F + [H], 92.6

**Proton affinity**

substituent: molecule, product, proton affinity (kcal/mol)
trifluoromethyl: O=C(CBr)NCC(F)(F)F, [OH+]=C(CBr)NCC(F)(F)F, 199.3
chloro: O=C(CBr)NCCl, [OH+]=C(CBr)NCCl, 199.9
methylthio: CSCNC(=O)CBr, CSCNC(=[OH+])CBr, 207.7
silyl: O=C(CBr)NC[SiH3], [OH+]=C(CBr)NC[SiH3], 208.6
vinyl: C=CCNC(=O)CBr, C=CCNC(=[OH+])CBr, 208.7
isopropenyl: C=C(C)CNC(=O)CBr, C=C(C)CNC(=[OH+])CBr, 209.0
amino: NCNC(=O)CBr, NCNC(=[OH+])CBr, 209.0
dimethylamino: CN(C)CNC(=O)CBr, CN(C)CNC(=[OH+])CBr, 209.7
acetoxy: CC(=O)OCNC(=O)CBr, CC(=O)OCNC(=[OH+])CBr, 209.9
phenyl: O=C(CBr)NCc1ccccc1, [OH+]=C(CBr)NCc1ccccc1, 210.6
hydroxymethyl: O=C(CBr)NCCO, OCCNC(=[OH+])CBr, 211.1
carbamoyl: NC(=O)CNC(=O)CBr, NC(=O)CNC(=[OH+])CBr, 213.3